# Bond lengths and angles, calculated (isolated molecules, atoms numbered as in the SMILES, hydrogens last)

## C[C@H](CC[N+](=O)[O-])OS(C)(=O)=O

bond: length (Å)
C1-C2: 1.510
C2-C3: 1.517
C3-C4: 1.516
C4-N5: 1.502
N5=O6: 1.219
N5-O7: 1.222
C2-O8: 1.459
O8-S9: 1.588
S9-C10: 1.751
S9=O11: 1.428
S9=O12: 1.425
C1-H13: 1.087
C1-H14: 1.090
C1-H15: 1.089
C2-H16: 1.091
C3-H17: 1.089
C3-H18: 1.091
C4-H19: 1.086
C4-H20: 1.088
C10-H21: 1.086
C10-H22: 1.087
C10-H23: 1.085

angle: value (degrees)
C1-C2-C3: 113.5
C1-C2-O8: 109.2
C3-C2-O8: 106.1
C2-C3-C4: 112.7
C3-C4-N5: 111.7
C4-N5-O6: 117.7
C4-N5-O7: 117.2
O6-N5-O7: 125.1
C2-O8-S9: 115.8
O8-S9-C10: 97.5
O8-S9-O11: 108.6
O8-S9-O12: 109.3
C10-S9-O11: 110.3
C10-S9-O12: 110.2

## C[C@H](CC[N+](=O)[O-])S(C)(=O)=O

bond: length (Å)
C1-C2: 1.522
C2-C3: 1.535
C3-C4: 1.521
C4-N5: 1.494
N5=O6: 1.221
N5-O7: 1.224
C2-S8: 1.793
S8-C9: 1.766
S8=O10: 1.437
S8=O11: 1.435
C1-H12: 1.088
C1-H13: 1.088
C1-H14: 1.089
C2-H15: 1.092
C3-H16: 1.091
C3-H17: 1.090
C4-H18: 1.083
C4-H19: 1.085
C9-H20: 1.085
C9-H21: 1.088
C9-H22: 1.086

angle: value (degrees)
C1-C2-C3: 111.6
C1-C2-S8: 110.7
C3-C2-S8: 107.5
C2-C3-C4: 114.5
C3-C4-N5: 108.5
C4-N5-O6: 117.3
C4-N5-O7: 117.6
O6-N5-O7: 125.1
C2-S8-C9: 104.6
C2-S8-O10: 107.9
C2-S8-O11: 108.1
C9-S8-O10: 107.5
C9-S8-O11: 108.5
O10-S8-O11: 119.3

## C[C@H](CN)CCBr

bond: length (Å)
C1-C2: 1.523
C2-C3: 1.525
C3-N4: 1.461
C2-C5: 1.525
C5-C6: 1.513
C6-Br7: 1.954
C1-H8: 1.089
C1-H9: 1.090
C1-H10: 1.092
C2-H11: 1.095
C3-H12: 1.093
C3-H13: 1.097
N4-H14: 1.012
N4-H15: 1.011
C5-H16: 1.089
C5-H17: 1.097
C6-H18: 1.085
C6-H19: 1.085

angle: value (degrees)
C1-C2-C3: 109.9
C1-C2-C5: 112.2
C3-C2-C5: 110.4
C2-C3-N4: 111.2
C2-C5-C6: 115.5
C5-C6-Br7: 112.2

## C[C@H](CN)CCC(C)(C)C

bond: length (Å)
C1-C2: 1.524
C2-C3: 1.525
C3-N4: 1.462
C2-C5: 1.528
C5-C6: 1.524
C6-C7: 1.536
C7-C8: 1.528
C7-C9: 1.527
C7-C10: 1.527
C1-H11: 1.092
C1-H12: 1.088
C1-H13: 1.090
C2-H14: 1.098
C3-H15: 1.093
C3-H16: 1.097
N4-H17: 1.011
N4-H18: 1.012
C5-H19: 1.095
C5-H20: 1.090
C6-H21: 1.096
C6-H22: 1.094
C8-H23: 1.092
C8-H24: 1.091
C8-H25: 1.091
C9-H26: 1.092
C9-H27: 1.090
C9-H28: 1.091
C10-H29: 1.091
C10-H30: 1.092
C10-H31: 1.089

angle: value (degrees)
C1-C2-C3: 109.5
C1-C2-C5: 112.2
C3-C2-C5: 110.8
C2-C3-N4: 111.3
C2-C5-C6: 113.5
C5-C6-C7: 116.1
C6-C7-C8: 108.0
C6-C7-C9: 110.7
C6-C7-C10: 111.0
C8-C7-C9: 108.8
C8-C7-C10: 108.8
C9-C7-C10: 109.5

## C[C@H](CN)CCC(N)=O

bond: length (Å)
C1-C2: 1.526
C2-C3: 1.526
C3-N4: 1.468
C2-C5: 1.530
C5-C6: 1.528
C6-C7: 1.520
C7-N8: 1.360
C7=O9: 1.219
C1-H10: 1.091
C1-H11: 1.092
C1-H12: 1.089
C2-H13: 1.095
C3-H14: 1.091
C3-H15: 1.095
N4-H16: 1.012
N4-H17: 1.012
C5-H18: 1.092
C5-H19: 1.092
C6-H20: 1.091
C6-H21: 1.091
N8-H22: 1.013
N8-H23: 1.006

angle: value (degrees)
C1-C2-C3: 110.9
C1-C2-C5: 110.1
C3-C2-C5: 114.1
C2-C3-N4: 111.4
C2-C5-C6: 115.5
C5-C6-C7: 120.2
C6-C7-N8: 117.6
C6-C7-O9: 120.0
N8-C7-O9: 122.3

## C[C@H](CN)CCCc1ccccc1

bond: length (Å)
C1-C2: 1.524
C2-C3: 1.532
C3-N4: 1.458
C2-C5: 1.527
C5-C6: 1.527
C6-C7: 1.533
C7-C8: 1.506
C8:C9: 1.394
C9:C10: 1.392
C10:C11: 1.389
C11:C12: 1.392
C12:C13: 1.389
C13:C8: 1.397
C1-H14: 1.090
C1-H15: 1.092
C1-H16: 1.089
C2-H17: 1.095
C3-H18: 1.092
C3-H19: 1.093
N4-H20: 1.012
N4-H21: 1.011
C5-H22: 1.093
C5-H23: 1.095
C6-H24: 1.092
C6-H25: 1.092
C7-H26: 1.091
C7-H27: 1.092
C9-H28: 1.083
C10-H29: 1.081
C11-H30: 1.081
C12-H31: 1.081
C13-H32: 1.083

angle: value (degrees)
C1-C2-C3: 109.6
C1-C2-C5: 111.8
C3-C2-C5: 111.0
C2-C3-N4: 116.8
C2-C5-C6: 115.4
C5-C6-C7: 113.9
C6-C7-C8: 112.8
C7-C8-C9: 121.2
C7-C8-C13: 120.5
C9-C8-C13: 118.3
C8-C9-C10: 121.1
C9-C10-C11: 120.1
C10-C11-C12: 119.5
C11-C12-C13: 120.2